Calculated proton affinities (isolated molecules, 298.15 K, machine-learned potential, ±0.5 kcal/mol):

CN(C)C=CC(=O)CP(C)C

{"ion_formed": "CN(C)C=CC(=O)C[PH+](C)C", "atom": "P", "proton_affinity_kcal_per_mol": 242.0}
{"ion_formed": "CN(C)C=CC(=[OH+])CP(C)C", "atom": "O", "proton_affinity_kcal_per_mol": 235.6}
{"ion_formed": "C[NH+](C)C=CC(=O)CP(C)C", "atom": "N", "proton_affinity_kcal_per_mol": 224.1}

CNC(=O)OCCO

{"ion_formed": "CNC(=[OH+])OCCO", "atom": "O", "proton_affinity_kcal_per_mol": 217.5}
{"ion_formed": "CNC(=O)[OH+]CCO", "atom": "O", "proton_affinity_kcal_per_mol": 188.7}

NC(=O)C1CNC1=O

{"ion_formed": "NC(=[OH+])C1CNC1=O", "atom": "O", "proton_affinity_kcal_per_mol": 207.3}
{"ion_formed": "NC(=O)C1CNC1=[OH+]", "atom": "O", "proton_affinity_kcal_per_mol": 205.5}

N#Cc1cccc(OCc2ccccc2)c1

{"ion_formed": "[NH+]#Cc1cccc(OCc2ccccc2)c1", "atom": "N", "proton_affinity_kcal_per_mol": 198.1}
{"ion_formed": "N#Cc1cccc([OH+]Cc2ccccc2)c1", "atom": "O", "proton_affinity_kcal_per_mol": 187.5}

C=C(C=CC1CC1)NC(C)=O

{"ion_formed": "C=C(C=CC1CC1)NC(C)=[OH+]", "atom": "O", "proton_affinity_kcal_per_mol": 214.9}

CC(=CCN)N(C)C

{"ion_formed": "CC(=CCN)[NH+](C)C", "atom": "N", "proton_affinity_kcal_per_mol": 239.6}

COP(=O)(OC)OCc1ccccc1

{"ion_formed": "COP(=[OH+])(OC)OCc1ccccc1", "atom": "O", "proton_affinity_kcal_per_mol": 217.8}
{"ion_formed": "COP(=O)(OCc1ccccc1)[OH+]C", "atom": "O", "proton_affinity_kcal_per_mol": 193.2}
{"ion_formed": "COP(=O)(OC)[OH+]Cc1ccccc1", "atom": "O", "proton_affinity_kcal_per_mol": 190.1}

C#CCC(=O)c1cccc(C=O)c1

{"ion_formed": "C#CCC(=[OH+])c1cccc(C=O)c1", "atom": "O", "proton_affinity_kcal_per_mol": 204.4}
{"ion_formed": "C#CCC(=O)c1cccc(C=[OH+])c1", "atom": "O", "proton_affinity_kcal_per_mol": 197.8}